Computed conformers (gas phase, atoms numbered as in the SMILES, hydrogens last, from a machine-learned potential, ±0.004 eV)

COC(=O)[C@@H](CCN1CCCC1)C1CCCCC1

conformer	shape	energy above the lowest (eV)
1	C1-O2-C3-O4 -1°; O2-C3-C5-C6 162°; C3-C5-C6-C7 -72°; C5-C6-C7-N8 -58°; C6-C7-N8-C9 176°; C5 on C13 equatorial	0.000
2	C1-O2-C3-O4 0°; O2-C3-C5-C6 -58°; C3-C5-C6-C7 -57°; C5-C6-C7-N8 -58°; C6-C7-N8-C9 -68°; C5 on C13 equatorial	0.035
3	C1-O2-C3-O4 -5°; O2-C3-C5-C6 -48°; C3-C5-C6-C7 -68°; C5-C6-C7-N8 66°; C6-C7-N8-C9 -164°; C5 on C13 equatorial	0.039
4	C1-O2-C3-O4 1°; O2-C3-C5-C6 -63°; C3-C5-C6-C7 -52°; C5-C6-C7-N8 -179°; C6-C7-N8-C9 -175°; C5 on C13 equatorial	0.052
5	C1-O2-C3-O4 1°; O2-C3-C5-C6 85°; C3-C5-C6-C7 68°; C5-C6-C7-N8 175°; C6-C7-N8-C9 69°; C5 on C13 equatorial	0.054

CC#C/N=C/C=C/Cl

conformer	shape	energy above the lowest (eV)
1	N4-C5-C6-C7 -180°	0.000
2	N4-C5-C6-C7 0°	0.091

14
CC#C/N=C/C=C/Cl conformer 1, 0.000 eV
C -3.456 -1.132 -0.690
C -2.039 -0.971 -0.383
C -0.863 -0.837 -0.134
N 0.451 -0.811 0.156
C 1.045 0.328 0.211
C 2.456 0.396 0.519
C 3.079 1.577 0.579
Cl 4.748 1.732 0.937
H -4.026 -0.255 -0.388
H -3.597 -1.274 -1.761
H -3.866 -2.001 -0.179
H 0.511 1.263 0.030
H 2.980 -0.532 0.697
H 2.578 2.518 0.406

14
CC#C/N=C/C=C/Cl conformer 2, 0.091 eV
C 3.511 0.424 -0.799
C 2.122 0.160 -0.439
C 0.970 -0.060 -0.144
N -0.274 -0.415 0.220
C -1.232 0.427 0.053
C -2.605 0.108 0.426
C -2.943 -1.073 0.951
Cl -4.556 -1.452 1.394
H 3.640 1.442 -1.161
H 4.162 0.282 0.062
H 3.837 -0.260 -1.581
H -1.048 1.412 -0.376
H -3.358 0.865 0.264
H -2.227 -1.860 1.129

CC#C/N=C/C=C\Cl

conformer	shape	energy above the lowest (eV)
1	N4-C5-C6-C7 -180°	0.000
2	N4-C5-C6-C7 0°	0.201

14
CC#C/N=C/C=C\Cl conformer 1, 0.000 eV
C 3.498 -1.068 -0.350
C 2.184 -0.441 -0.439
C 1.086 0.063 -0.500
N -0.087 0.701 -0.664
C -1.081 0.358 0.080
C -2.348 1.034 -0.084
C -3.456 0.781 0.620
Cl -3.558 -0.410 1.860
H 4.230 -0.530 -0.950
H 3.455 -2.095 -0.706
H 3.847 -1.086 0.681
H -0.997 -0.427 0.829
H -2.391 1.807 -0.840
H -4.381 1.313 0.463

14
CC#C/N=C/C=C\Cl conformer 2, 0.201 eV
C 2.360 -1.433 2.333
C 1.322 -0.880 1.469
C 0.467 -0.425 0.744
N -0.567 0.045 0.026
C -0.317 0.607 -1.105
C -1.348 1.153 -1.970
C -2.678 1.185 -1.801
Cl -3.543 0.565 -0.467
H 3.233 -0.783 2.358
H 1.995 -1.557 3.351
H 2.678 -2.408 1.967
H 0.707 0.698 -1.468
H -0.992 1.600 -2.889
H -3.315 1.632 -2.548

CC#C/N=C\C=C/Cl

conformer	shape	energy above the lowest (eV)
1	N4-C5-C6-C7 180°	0.000
2	N4-C5-C6-C7 54°	0.224

14
CC#C/N=C\C=C/Cl conformer 1, 0.000 eV
C -1.423 1.387 -2.530
C -0.726 1.314 -1.251
C -0.151 1.248 -0.188
N 0.484 1.312 0.997
C 0.848 0.227 1.591
C 0.634 -1.116 1.087
C 1.016 -2.239 1.706
Cl 1.832 -2.280 3.219
H -2.402 1.848 -2.403
H -0.860 1.992 -3.239
H -1.566 0.398 -2.962
H 1.353 0.344 2.541
H 0.125 -1.217 0.137
H 0.836 -3.219 1.293

14
CC#C/N=C\C=C/Cl conformer 2, 0.224 eV
C 1.247 2.240 1.285
C 1.029 0.826 1.002
C 0.818 -0.334 0.735
N 0.712 -1.658 0.533
C -0.273 -2.154 -0.125
C -1.385 -1.443 -0.769
C -1.313 -0.451 -1.659
Cl 0.146 0.196 -2.284
H 0.669 2.545 2.156
H 2.297 2.439 1.491
H 0.937 2.856 0.442
H -0.308 -3.238 -0.169
H -2.379 -1.813 -0.547
H -2.198 -0.010 -2.089